Reaction thermochemistry (calculated, isolated molecules, 298.15 K, machine-learned potential, ±0.7 kcal/mol)

reaction: type | ΔH (kcal/mol)
Fc1cscn1 + chlorine (ClCl) -> Fc1csc(Cl)n1 + hydrogen chloride (Cl): chlorination of the aromatic ring | -26.0
Fc1cscn1 + chlorine (ClCl) -> Fc1ncsc1Cl + hydrogen chloride (Cl): chlorination of the aromatic ring | -22.4
Fc1cscn1 + nitric acid (O[N+](=O)[O-]) -> O=[N+]([O-])c1nc(F)cs1 + water (O): nitration of the aromatic ring with nitric acid | -22.3
Fc1cscn1 + nitric acid (O[N+](=O)[O-]) -> O=[N+]([O-])c1scnc1F + water (O): nitration of the aromatic ring with nitric acid | -20.2
C=CC=CCCN + 1,3-butadiene (C=CC=C) -> NCCC=CC1CC=CCC1: Diels-Alder reaction with 1,3-butadiene | -35.6
C=CC=CCCN + hydrogen ([H][H]) -> C=CCCCCN: hydrogenation of the C=C bond | -23.1
C=CC=CCCN + water (O) -> NCCC=CCCO: addition of water to the C=C bond | -5.0
C=CC=CCCN + bromine (BrBr) -> NCCC=CC(Br)CBr: addition of bromine to the C=C bond | -25.8
C#CCCC(=O)OC(C)CS(C)(=O)=O + water (O) -> C#CCCC(=O)O + CC(O)CS(C)(=O)=O: hydrolysis of the C(=O)-O bond | 2.3
C#CCCC(=O)OC(C)CS(C)(=O)=O + methane (C) -> ethylacetylene (C#CCC) + CC(=O)OC(C)CS(C)(=O)=O: exchange of groups with methane | 2.4
C#CCCC(=O)OC(C)CS(C)(=O)=O + hydrogen ([H][H]) -> C=CCCC(=O)OC(C)CS(C)(=O)=O: hydrogenation of the C#C bond to C=C | -40.4
C#CCCC(=O)OC(C)CS(C)(=O)=O + chlorine (ClCl) -> C#CC(Cl)CC(=O)OC(C)CS(C)(=O)=O + hydrogen chloride (Cl): chlorination of a saturated carbon | -25.9
CC(=O)OC(N)C(=O)OCF + methane (C) -> ethane (CC) + NC(OC=O)C(=O)OCF: exchange of groups with methane | 9.6
CC(=O)OC(N)C(=O)OCF + methane (C) -> CC(=O)OC(C)N + O=COCF: exchange of groups with methane | 3.0
CC(=O)OC(N)C(=O)OCF + water (O) -> acetic acid (CC(=O)O) + NC(O)C(=O)OCF: hydrolysis of the C(=O)-O bond | 0.5
CC(=O)OC(N)C(=O)OCF + water (O) -> CC(=O)OC(N)C(=O)O + OCF: hydrolysis of the C(=O)-O bond | -1.3
CC(=O)c1cc([N+](=O)[O-])on1 + hydroxylamine (NO) -> CC(=NO)c1cc([N+](=O)[O-])on1 + water (O): oxime formation | -13.4
CC(=O)c1cc([N+](=O)[O-])on1 + nitric acid (O[N+](=O)[O-]) -> CC(=O)c1noc([N+](=O)[O-])c1[N+](=O)[O-] + water (O): nitration of the aromatic ring with nitric acid | -12.2
CC(=O)c1cc([N+](=O)[O-])on1 + hydrogen cyanide (C#N) -> CC(O)(C#N)c1cc([N+](=O)[O-])on1: addition of hydrogen cyanide to the carbonyl group | -6.8
CC(=O)c1cc([N+](=O)[O-])on1 + hydrogen ([H][H]) -> CC(O)c1cc([N+](=O)[O-])on1: hydrogenation of the C=O bond | -15.1